Enthalpies of isomers, calculated (gas phase, 298.15 K, from a machine-learned potential, ±1 kJ/mol)

**C11H18OSi**

isomer	ΔH relative to the lowest isomer listed (kJ/mol)
C=C/C=C(/C(=C)C)C(=O)[Si](C)(C)C	1
C=C/C=C(\C(=C)C)C(=O)[Si](C)(C)C	0

**C11H17BrO4S**

isomer	ΔH relative to the lowest isomer listed (kJ/mol)
CS[C@@H]1C[C@@H]2[C@@H](C[C@H]1[C@H](O)C(=O)O)C[C@@]2(O)Br	32
CS[C@@H]1C[C@H]2[C@@H](C[C@@H]1[C@H](O)C(=O)O)C[C@]2(O)Br	6
CS[C@@H]1C[C@@H]2[C@@H](C[C@H]1[C@@H](O)C(=O)O)C[C@@]2(O)Br	31
CS[C@@H]1C[C@H]2[C@@H](C[C@@H]1[C@@H](O)C(=O)O)C[C@]2(O)Br	0